Relaxed molecules: calculated positions (Å); atoms in the order of the SMILES, hydrogens last

# CS[C@H]1C(=O)OC[C@@H]1[S@@](C)=O

Double bonds: C4=O5, S9=O11

Positions:
C1 0.307 1.648 -2.521
S2 -0.187 0.048 -1.853
C3 -0.350 0.470 -0.109
C4 -1.585 1.314 0.183
O5 -1.970 2.273 -0.417
O6 -2.236 0.825 1.264
C7 -1.513 -0.265 1.844
C8 -0.538 -0.757 0.770
S9 0.992 -1.294 1.604
C10 1.814 -2.030 0.193
O11 1.724 -0.047 1.935
H12 -0.485 2.374 -2.381
H13 1.226 1.985 -2.046
H14 0.489 1.489 -3.581
H15 0.531 1.027 0.230
H16 -0.978 0.104 2.721
H17 -2.231 -1.022 2.144
H18 -0.947 -1.605 0.217
H19 1.234 -2.885 -0.152
H20 2.786 -2.358 0.552
H21 1.919 -1.292 -0.598

# C#CCC[Si](C)(C)C

Triple bond: C1#C2

Positions:
C1 -3.671 -0.110 2.359
C2 -2.670 -0.400 1.753
C3 -1.450 -0.713 1.010
C4 -0.777 0.536 0.423
Si5 0.801 0.188 -0.536
C6 1.474 1.805 -1.185
C7 2.056 -0.610 0.598
C8 0.424 -0.963 -1.960
H9 -4.553 0.140 2.894
H10 -1.699 -1.415 0.212
H11 -0.760 -1.233 1.677
H12 -1.486 1.050 -0.232
H13 -0.554 1.237 1.233
H14 2.398 1.648 -1.743
H15 1.692 2.495 -0.368
H16 0.760 2.290 -1.850
H17 2.264 0.024 1.461
H18 2.998 -0.779 0.075
H19 1.709 -1.575 0.969
H20 -0.330 -0.537 -2.622
H21 0.054 -1.928 -1.610
H22 1.319 -1.152 -2.555

# CC(=S)OCc1ccc(F)cc1

Double bond: C2=S3
Aromatic bonds: C6:C7, C6:C12, C7:C8, C8:C9, C9:C11, C11:C12

Positions:
C1 -0.269 -3.015 2.254
C2 0.534 -2.593 1.064
S3 1.684 -3.499 0.344
O4 0.183 -1.361 0.697
C5 0.880 -0.765 -0.417
C6 0.278 0.580 -0.660
C7 -0.805 0.721 -1.526
C8 -1.380 1.965 -1.753
C9 -0.850 3.061 -1.099
F10 -1.393 4.269 -1.318
C11 0.222 2.962 -0.231
C12 0.783 1.709 -0.019
H13 0.074 -2.458 3.126
H14 -0.146 -4.076 2.435
H15 -1.319 -2.772 2.097
H16 1.937 -0.704 -0.164
H17 0.776 -1.423 -1.279
H18 -1.202 -0.150 -2.031
H19 -2.217 2.092 -2.424
H20 0.605 3.848 0.252
H21 1.625 1.609 0.653

# C=CC/C(CS)=N\O

Double bonds: C1=C2, C4=N7

Positions:
C1 -1.576 1.118 -1.855
C2 -0.971 0.014 -1.421
C3 0.406 -0.005 -0.821
C4 0.329 -0.413 0.623
C5 0.234 0.640 1.679
S6 1.785 1.573 1.861
N7 0.305 -1.618 1.048
O8 0.382 -2.537 -0.014
H9 -2.572 1.086 -2.273
H10 -1.082 2.081 -1.814
H11 -1.480 -0.942 -1.471
H12 0.857 0.985 -0.883
H13 1.039 -0.711 -1.356
H14 -0.509 1.385 1.395
H15 -0.052 0.198 2.629
H16 2.531 0.523 2.222
H17 0.375 -3.377 0.449